Computed conformers of C#Cn1nc(S)nc1[N+](=O)[O-] (isolated molecules, atoms numbered as in the SMILES, hydrogens last, from a machine-learned potential, ±0.1 kcal/mol)

conformer: shape | ΔE (kcal/mol)
1: N4-C5-S6-H13 0°; N7-C8-N9-O10 -6° | 0.00
2: N4-C5-S6-H13 -178°; N7-C8-N9-O10 -9° | 0.08